**Conformers of C=C(/C=C/c1ccc([N+](=O)[O-])cc1)CF (computed, gas phase, atoms numbered as in the SMILES, hydrogens last, ±0.004 eV)**

conformer: shape | energy above the lowest (eV)
1: C1-C2-C3-C4 -178°; C3-C4-C5-C6 10°; C7-C8-N9-O10 -179°; C1-C2-C14-F15 118° | 0.000
2: C1-C2-C3-C4 -32°; C3-C4-C5-C6 -12°; C7-C8-N9-O10 0°; C1-C2-C14-F15 -122° | 0.105
3: C1-C2-C3-C4 -35°; C3-C4-C5-C6 167°; C7-C8-N9-O10 -179°; C1-C2-C14-F15 -4° | 0.110